Geometry and vibrations of C=C(C)[C@@](O)(CS)OC, C6H12O2S (calculated, gas phase, Å, at the energy minimum):

21
C6H12O2S
C -0.163 -0.099 -2.267
C -0.377 0.314 -1.018
C -1.537 1.191 -0.646
C 0.554 -0.079 0.115
O 1.461 -1.029 -0.352
C 1.285 1.153 0.655
S 2.551 0.732 1.880
O -0.183 -0.571 1.220
C -0.904 -1.763 0.947
H -0.834 0.197 -3.062
H 0.675 -0.733 -2.511
H -2.174 1.359 -1.512
H -2.131 0.738 0.147
H -1.205 2.162 -0.279
H 2.169 -1.069 0.306
H 0.577 1.854 1.087
H 1.814 1.635 -0.164
H 1.704 0.213 2.776
H -1.662 -1.601 0.178
H -1.387 -2.045 1.878
H -0.235 -2.558 0.621

Frequencies (harmonic, cm-1): 55, 104, 119, 157, 167, 178, 235, 271, 296, 307, 387, 392, 478, 506, 529, 562, 621, 713, 737, 771, 820, 921, 948, 953, 1016, 1045, 1073, 1086, 1110, 1187, 1193, 1223, 1259, 1289, 1310, 1400, 1422, 1449, 1465, 1474, 1487, 1496, 1504, 1526, 1703, 2711, 3029, 3040, 3088, 3103, 3104, 3133, 3150, 3155, 3155, 3258, 3706
Zero-point energy: 458.0 kJ/mol
Entropy at 298.15 K (vibrations below 60 cm^-1 counted as 60): 427.0 J/(mol K)
Rotational constants (GHz): 1.970, 0.968, 0.886